Bond lengths and angles (calculated, gas phase, atoms numbered as in the SMILES, hydrogens last)

C1CSC[C@@H](OC[C@@]23CCCC[C@@H]2CSC3)C1:

| bond | length (Å) |
| --- | --- |
| C1-C2 | 1.521 |
| C2-S3 | 1.806 |
| S3-C4 | 1.804 |
| C4-C5 | 1.524 |
| C5-O6 | 1.419 |
| O6-C7 | 1.413 |
| C7-C8 | 1.528 |
| C8-C9 | 1.534 |
| C9-C10 | 1.524 |
| C10-C11 | 1.523 |
| C11-C12 | 1.522 |
| C12-C13 | 1.528 |
| C13-C14 | 1.526 |
| C14-S15 | 1.826 |
| S15-C16 | 1.823 |
| C5-C17 | 1.518 |
| C17-C1 | 1.525 |
| C13-C8 | 1.539 |
| C16-C8 | 1.534 |

| angle | value (degrees) |
| --- | --- |
| C2-C1-C17 | 112.2 |
| C1-C2-S3 | 112.0 |
| C2-S3-C4 | 97.5 |
| S3-C4-C5 | 111.9 |
| C4-C5-O6 | 111.3 |
| C4-C5-C17 | 111.8 |
| O6-C5-C17 | 106.1 |
| C5-O6-C7 | 114.1 |
| O6-C7-C8 | 109.8 |
| C7-C8-C9 | 109.0 |
| C7-C8-C13 | 110.7 |
| C7-C8-C16 | 107.0 |
| C9-C8-C13 | 112.1 |
| C9-C8-C16 | 112.2 |

CO[C@@H]1CCC[C@@H]2CC[C@@H](C(=O)c3cccnn3)N(CCO)[C@H]21:

| bond | length (Å) |
| --- | --- |
| C1-O2 | 1.416 |
| O2-C3 | 1.421 |
| C3-C4 | 1.526 |
| C4-C5 | 1.527 |
| C5-C6 | 1.525 |
| C6-C7 | 1.522 |
| C7-C8 | 1.519 |
| C8-C9 | 1.535 |
| C9-C10 | 1.536 |
| C10-C11 | 1.532 |
| C11=O12 | 1.207 |
| C11-C13 | 1.512 |
| C13:C14 | 1.397 |
| C14:C15 | 1.376 |
| C15:C16 | 1.392 |
| C16:N17 | 1.332 |
| N17:N18 | 1.331 |
| C10-N19 | 1.455 |
| N19-C20 | 1.459 |
| C20-C21 | 1.520 |
| C21-O22 | 1.410 |
| N19-C23 | 1.471 |
| C23-C3 | 1.528 |
| C23-C7 | 1.535 |
| N18:C13 | 1.334 |

| angle | value (degrees) |
| --- | --- |
| C1-O2-C3 | 113.5 |
| O2-C3-C4 | 111.8 |
| O2-C3-C23 | 108.6 |
| C4-C3-C23 | 109.0 |
| C3-C4-C5 | 111.9 |
| C4-C5-C6 | 111.7 |
| C5-C6-C7 | 110.0 |
| C6-C7-C8 | 114.9 |
| C6-C7-C23 | 109.3 |
| C8-C7-C23 | 108.8 |
| C7-C8-C9 | 110.0 |
| C8-C9-C10 | 111.0 |
| C9-C10-C11 | 113.2 |
| C9-C10-N19 | 115.0 |

C1CC[C@@H]2[C@@H](NC1)N[C@@H]1CCC[C@H]21:

| bond | length (Å) |
| --- | --- |
| C1-C2 | 1.533 |
| C2-C3 | 1.533 |
| C3-C4 | 1.524 |
| C4-C5 | 1.533 |
| C5-N6 | 1.444 |
| N6-C7 | 1.462 |
| C5-N8 | 1.459 |
| N8-C9 | 1.471 |
| C9-C10 | 1.536 |
| C10-C11 | 1.526 |
| C11-C12 | 1.528 |
| C12-C13 | 1.536 |
| C7-C1 | 1.527 |
| C13-C9 | 1.566 |
| C13-C4 | 1.535 |

| angle | value (degrees) |
| --- | --- |
| C2-C1-C7 | 116.0 |
| C1-C2-C3 | 115.9 |
| C2-C3-C4 | 114.4 |
| C3-C4-C5 | 114.1 |
| C3-C4-C13 | 115.7 |
| C5-C4-C13 | 101.3 |
| C4-C5-N6 | 115.0 |
| C4-C5-N8 | 105.9 |
| N6-C5-N8 | 109.0 |
| C5-N6-C7 | 114.6 |
| N6-C7-C1 | 111.7 |
| C5-N8-C9 | 105.5 |
| N8-C9-C10 | 113.1 |
| N8-C9-C13 | 107.3 |

C1CC[C@@H]2[C@@H](NC1)N[C@H]1CCC[C@@H]21:

| bond | length (Å) |
| --- | --- |
| C1-C2 | 1.527 |
| C2-C3 | 1.526 |
| C3-C4 | 1.520 |
| C4-C5 | 1.526 |
| C5-N6 | 1.442 |
| N6-C7 | 1.454 |
| C5-N8 | 1.469 |
| N8-C9 | 1.477 |
| C9-C10 | 1.529 |
| C10-C11 | 1.531 |
| C11-C12 | 1.530 |
| C12-C13 | 1.534 |
| C7-C1 | 1.529 |
| C13-C9 | 1.567 |
| C13-C4 | 1.533 |

| angle | value (degrees) |
| --- | --- |
| C2-C1-C7 | 115.8 |
| C1-C2-C3 | 115.5 |
| C2-C3-C4 | 112.1 |
| C3-C4-C5 | 115.9 |
| C3-C4-C13 | 116.2 |
| C5-C4-C13 | 101.0 |
| C4-C5-N6 | 116.6 |
| C4-C5-N8 | 104.0 |
| N6-C5-N8 | 114.0 |
| C5-N6-C7 | 120.0 |
| N6-C7-C1 | 112.3 |
| C5-N8-C9 | 103.3 |
| N8-C9-C10 | 112.9 |
| N8-C9-C13 | 106.7 |